# Tautomers (computed, isolated molecules, 298.15 K, from a machine-learned potential, ±1.4 kJ/mol)

{"tautomer_a": "O=c1ccn(C(F)F)[nH]1", "tautomer_b": "Oc1ccn(C(F)F)n1", "delta_h_a_to_b_kj_per_mol": -30, "delta_g_a_to_b_kj_per_mol": -31}
{"tautomer_a": "O=c1cc[nH]n1C(F)F", "tautomer_b": "Oc1ccnn1C(F)F", "delta_h_a_to_b_kj_per_mol": -2, "delta_g_a_to_b_kj_per_mol": -3}
{"tautomer_a": "O=C1CC=NN1C(F)F", "tautomer_b": "Oc1ccnn1C(F)F", "delta_h_a_to_b_kj_per_mol": 13, "delta_g_a_to_b_kj_per_mol": 14}
{"tautomer_a": "O=C1C=CN=NC1", "tautomer_b": "Oc1ccnnc1", "delta_h_a_to_b_kj_per_mol": -94, "delta_g_a_to_b_kj_per_mol": -90}
{"tautomer_a": "O=c1cc[nH]nc1", "tautomer_b": "Oc1ccnnc1", "delta_h_a_to_b_kj_per_mol": 16, "delta_g_a_to_b_kj_per_mol": 16}
{"tautomer_a": "O=c1cc[nH]nn1", "tautomer_b": "Oc1ccnnn1", "delta_h_a_to_b_kj_per_mol": -18, "delta_g_a_to_b_kj_per_mol": -16}
{"tautomer_a": "O=c1ccnn[nH]1", "tautomer_b": "Oc1ccnnn1", "delta_h_a_to_b_kj_per_mol": 22, "delta_g_a_to_b_kj_per_mol": 22}
{"tautomer_a": "Oc1c[nH]nn1", "tautomer_b": "Oc1cnn[nH]1", "delta_h_a_to_b_kj_per_mol": 16, "delta_g_a_to_b_kj_per_mol": 15}
{"tautomer_a": "O=c1cn[nH][nH]1", "tautomer_b": "Oc1cnn[nH]1", "delta_h_a_to_b_kj_per_mol": -17, "delta_g_a_to_b_kj_per_mol": -18}
{"tautomer_a": "OC1=NN=NC1", "tautomer_b": "Oc1cnn[nH]1", "delta_h_a_to_b_kj_per_mol": -48, "delta_g_a_to_b_kj_per_mol": -49}
{"tautomer_a": "O=C1CNN=N1", "tautomer_b": "Oc1cnn[nH]1", "delta_h_a_to_b_kj_per_mol": -34, "delta_g_a_to_b_kj_per_mol": -34}
{"tautomer_a": "O=c1cn[nH]cc1F", "tautomer_b": "Oc1cnncc1F", "delta_h_a_to_b_kj_per_mol": 4, "delta_g_a_to_b_kj_per_mol": 4}
{"tautomer_a": "O=C1C=NN=CC1F", "tautomer_b": "Oc1cnncc1F", "delta_h_a_to_b_kj_per_mol": -103, "delta_g_a_to_b_kj_per_mol": -100}
{"tautomer_a": "O=c1cn[nH]cn1", "tautomer_b": "Oc1cnncn1", "delta_h_a_to_b_kj_per_mol": 1, "delta_g_a_to_b_kj_per_mol": 3}
{"tautomer_a": "O=c1cnnc[nH]1", "tautomer_b": "Oc1cnncn1", "delta_h_a_to_b_kj_per_mol": 4, "delta_g_a_to_b_kj_per_mol": 5}
{"tautomer_a": "O=c1cn[nH]n1C(F)F", "tautomer_b": "Oc1cnnn1C(F)F", "delta_h_a_to_b_kj_per_mol": -7, "delta_g_a_to_b_kj_per_mol": -7}
{"tautomer_a": "O=C1CN=NN1C(F)F", "tautomer_b": "Oc1cnnn1C(F)F", "delta_h_a_to_b_kj_per_mol": 4, "delta_g_a_to_b_kj_per_mol": 5}
{"tautomer_a": "O=C1C=NN=NC1", "tautomer_b": "Oc1cnnnc1", "delta_h_a_to_b_kj_per_mol": -84, "delta_g_a_to_b_kj_per_mol": -81}
{"tautomer_a": "O=c1cn[nH]nc1", "tautomer_b": "Oc1cnnnc1", "delta_h_a_to_b_kj_per_mol": 29, "delta_g_a_to_b_kj_per_mol": 27}
{"tautomer_a": "O=C1CN=NO1", "tautomer_b": "Oc1cnno1", "delta_h_a_to_b_kj_per_mol": 13, "delta_g_a_to_b_kj_per_mol": 13}
{"tautomer_a": "O=c1cn[nH]o1", "tautomer_b": "Oc1cnno1", "delta_h_a_to_b_kj_per_mol": -15, "delta_g_a_to_b_kj_per_mol": -17}
{"tautomer_a": "O=c1cn[nH]s1", "tautomer_b": "Oc1cnns1", "delta_h_a_to_b_kj_per_mol": 14, "delta_g_a_to_b_kj_per_mol": 14}
{"tautomer_a": "O=C1CN=NS1", "tautomer_b": "Oc1cnns1", "delta_h_a_to_b_kj_per_mol": -3, "delta_g_a_to_b_kj_per_mol": -1}
{"tautomer_a": "O=c1cno[nH]1", "tautomer_b": "Oc1cnon1", "delta_h_a_to_b_kj_per_mol": -35, "delta_g_a_to_b_kj_per_mol": -34}